Tautomeric equilibria (computed, gas phase, 298.15 K, ±0.5 kcal/mol):

tautomer A	tautomer B	ΔH (A to B) (kcal/mol)	ΔG (A to B) (kcal/mol)
COC(O)=CCCC(C)C	COC(=O)CCCC(C)C	-25.7	-25.5
COC(O)=CCCC(F)(F)F	COC(=O)CCCC(F)(F)F	-25.6	-25.7
COC(O)=CCCC1CC1	COC(=O)CCCC1CC1	-25.9	-25.9